# Electron affinities of radicals, computed (isolated molecules, 298.15 K, ±0.5 kcal/mol)

radical                     anion                        electron affinity (kcal/mol)
[CH2]C(=O)NCC(O)([SiH3])OC  [CH2-]C(=O)NCC(O)([SiH3])OC  49.6
COC(O)[CH]C(N)=O            COC(O)[CH-]C(N)=O            50.7
COC(O)C[CH]C(=O)O           COC(O)C[CH-]C(=O)O           51.1
COC(O)C[CH]C(C)=O           COC(O)C[CH-]C(C)=O           52.0
COC(O)[CH]C(=O)O            COC(O)[CH-]C(=O)O            54.7
[CH2]C(=O)CCC(O)OC          [CH2-]C(=O)CCC(O)OC          57.6
COC([O])([SiH3])CNC(C)=O    COC([O-])([SiH3])CNC(C)=O    60.3
COC([O])CCC(C)=O            COC([O-])CCC(C)=O            62.0
COC([O])CCCl                COC([O-])CCCl                62.2
COC([O])CC(F)(F)F           COC([O-])CC(F)(F)F           65.7
COC([O])CBr                 COC([O-])CBr                 67.1
COC([O])CC(N)=O             COC([O-])CC(N)=O             72.6
COC([O])CC(=O)O             COC([O-])CC(=O)O             72.9
COC(O)([SiH3])C[N]C(C)=O    COC(O)([SiH3])C[N-]C(C)=O    77.8
COC(O)CC([NH])=O            COC(O)CC([NH-])=O            79.4
COC(O)CC([O])=O             COC(O)CC(=O)[O-]             91.0
COC(O)CCC([O])=O            COC(O)CCC(=O)[O-]            91.1